Computed bond lengths and angles of O=S(=O)(NC1CC1)c1nn[nH]n1 (gas phase, atoms numbered as in the SMILES, hydrogens last)

| bond | length (Å) |
| --- | --- |
| O1=S2 | 1.421 |
| S2=O3 | 1.418 |
| S2-N4 | 1.618 |
| N4-C5 | 1.440 |
| C5-C6 | 1.496 |
| C6-C7 | 1.500 |
| S2-C8 | 1.773 |
| C8:N9 | 1.352 |
| N9:N10 | 1.309 |
| N10:N11 | 1.319 |
| N11:N12 | 1.320 |
| C7-C5 | 1.501 |
| N12:C8 | 1.324 |

| angle | value (degrees) |
| --- | --- |
| O1-S2-O3 | 122.5 |
| O1-S2-N4 | 106.6 |
| O1-S2-C8 | 106.7 |
| O3-S2-N4 | 109.5 |
| O3-S2-C8 | 106.2 |
| N4-S2-C8 | 103.9 |
| S2-N4-C5 | 120.6 |
| N4-C5-C6 | 117.5 |
| N4-C5-C7 | 116.3 |
| C6-C5-C7 | 60.1 |
| C5-C6-C7 | 60.1 |
| C6-C7-C5 | 59.8 |
| S2-C8-N9 | 122.9 |
| S2-C8-N12 | 123.9 |